Deprotonation enthalpies (calculated, isolated molecules, 298.15 K, ±0.6 kcal/mol)

**CSC1CCC(C(N)=O)CC1Cc1ccccc1**

ion formed: atom | deprotonation enthalpy (kcal/mol)
CSC1CCC(C([NH-])=O)CC1Cc1ccccc1: N | 356.1
CSC1CC[C-](C(N)=O)CC1Cc1ccccc1: C | 367.6

**C=CCC(=O)c1cccc(N)c1**

C=C[CH-]C(=O)c1cccc(N)c1: C | 348.5
C=CCC(=O)c1cccc([NH-])c1: N | 359.2